# Geometry (calculated, gas phase, Å, at the energy minimum)

30
C14H13NO2
C 0.38 0.72 -0.09
H -1.32 -3.04 2.66
H 0.59 2.65 0.80
H -1.62 3.46 0.07
C 3.97 -2.70 -0.32
C 1.46 -2.14 0.87
H -3.89 3.42 -0.05
C -1.30 2.46 -0.20
N 4.31 -3.80 -0.32
H 0.03 -4.11 1.98
C -2.11 1.62 -0.96
H -4.78 3.35 -1.59
H -2.32 -0.29 -1.90
O -3.33 1.97 -1.43
C -0.06 2.01 0.22
H -0.12 -1.10 -1.12
C -1.68 0.34 -1.30
H 4.23 -0.70 0.24
H 3.52 -0.94 -1.34
O 2.56 1.14 0.70
C 3.52 -1.31 -0.31
H -0.24 -1.07 1.74
C 2.14 -1.13 0.30
C -0.44 -0.11 -0.86
H 1.90 -3.13 0.83
H -3.14 4.03 -1.55
C 1.74 0.31 0.35
C -3.80 3.27 -1.13
C 0.21 -2.04 1.60
C -0.40 -3.12 2.10
SMILES: C=C/C=C(/CC#N)C(=O)c1ccc(OC)cc1

47
C16H26N4O
C 0.22 3.16 1.52
H 0.74 -7.01 -2.48
H 2.77 -0.08 -0.60
H -0.45 0.61 1.81
C -0.41 5.50 1.92
H 1.55 -4.44 -2.49
C 0.13 -6.11 -2.57
C 1.77 0.35 -0.60
H 0.23 4.90 3.97
H 1.76 -2.28 -1.24
N -0.12 -2.95 -0.62
C -1.45 -4.98 -1.06
C -1.25 -6.26 -1.89
C 1.71 1.54 0.35
H 2.02 1.23 1.35
H 1.55 0.67 -1.62
N -0.24 4.37 1.10
C -0.89 6.75 1.45
H -1.23 -5.16 -0.01
H -1.18 7.00 0.45
C -0.69 0.96 0.80
H -2.03 -6.37 -2.64
H -0.90 0.12 -1.03
N -0.46 6.91 3.62
H -1.29 -7.14 -1.26
C 0.74 -1.90 -1.14
H 1.00 -1.08 0.81
N -0.61 -0.18 -0.10
H -0.76 -3.57 -2.54
H -2.46 -4.58 -1.13
C -0.41 -4.00 -1.58
C 0.78 -4.91 -1.88
O 0.54 2.94 2.68
H -1.20 8.63 2.61
H 2.40 2.32 0.03
C 0.75 -0.72 -0.19
H 1.23 -5.19 -0.92
H -0.98 -2.51 -0.32
H -0.00 2.51 -0.52
H -0.37 7.28 4.54
H -1.71 1.33 0.81
H -0.48 4.48 0.14
C -0.15 5.62 3.27
H 0.01 -5.90 -3.63
C -0.91 7.60 2.53
H 0.43 -1.55 -2.14
C 0.29 2.09 0.45
SMILES: O=C(Nc1cc[nH]c1)[C@H]1CC[C@H](CNC2CCCC2)NC1

53
C18H29N5S
H -1.52 3.74 2.20
H -0.62 -2.92 2.60
H -3.40 -2.77 0.01
C -1.84 -0.33 -1.37
H -0.11 0.78 0.90
N 3.04 -1.86 -1.73
C 1.64 -3.18 0.04
C 0.60 -2.39 0.87
H -0.76 5.33 2.11
H 2.14 -0.09 -3.16
H 1.86 -0.58 1.05
H -0.96 -4.08 -0.48
H 1.40 1.99 -2.10
N -2.47 -2.82 0.40
C -0.57 -1.89 -0.01
C -1.38 4.62 1.57
H -0.22 1.57 -2.60
C 2.80 3.85 0.96
S 2.69 2.15 0.72
H -3.58 -0.41 -0.03
H 2.02 -1.73 2.36
H -1.83 -1.34 1.83
H -0.62 5.11 -0.39
N 1.29 0.40 -3.43
H -0.41 -4.25 1.47
H -1.31 3.49 -0.28
C -1.89 -1.51 0.75
H 1.58 -0.03 -0.76
C 0.74 1.14 -2.30
H 1.15 -4.00 -0.48
H 0.64 -0.29 -3.76
C -0.39 -0.82 -1.14
C -1.40 -3.08 -0.58
H -2.35 5.08 1.39
H -0.04 -1.36 -2.03
C -2.50 -0.32 0.01
C 2.41 -2.43 -0.94
H 0.59 -0.73 2.27
H 3.74 4.32 1.22
H -2.26 0.61 0.53
H -1.87 0.65 -1.83
H -1.68 -2.95 -1.62
H 0.93 -3.76 2.51
C 1.31 -1.28 1.67
C 0.66 3.67 0.46
C 0.58 0.36 -0.99
H -2.37 -1.01 -2.04
N 1.69 4.51 0.81
H 2.36 -3.63 0.73
C -0.71 4.23 0.25
N 0.12 1.29 0.06
C 0.09 -3.39 1.92
C 0.99 2.35 0.37
SMILES: CCc1ncsc1N[C@H](CN)[C@@H]1CC[C@H]2NC[C@]21C(C)(C)CC#N

14
C4H6BrNO2
O -1.07 -1.68 -1.70
C 0.11 1.22 -0.08
H -1.00 -0.16 1.80
N -0.90 0.44 -0.80
O -0.09 0.04 2.04
H 1.68 0.39 1.18
C 0.67 0.15 0.86
Br -1.94 1.25 -2.07
H 0.87 1.61 -0.76
H 1.51 -1.25 -0.59
H -0.35 2.03 0.47
C 0.61 -1.12 0.01
H 0.45 -2.02 0.60
C -0.55 -0.89 -0.96
SMILES: O=C1C[C@H](O)CN1Br